## Calculated conformers (isolated molecules, atoms numbered as in the SMILES, hydrogens last, machine-learned potential, ±0.4 kJ/mol)

### C#C[C@]1(CC[C@H]2CCCC[C@@H]2N(C)C)CCCC[C@H]1C=C

| conformer | shape | relative energy (kJ/mol) |
| --- | --- | --- |
| 1 | C2-C3-C4-C5 -60°; C3-C4-C5-C6 166°; C4-C5-C6-C7 61°; C10-C11-N12-C13 55°; C18-C19-C20-C21 -114°; C2 on C3 axial; C4 on C3 equatorial; C20 on C19 axial; C5 on C6 axial; N12 on C11 axial | 0.0 |
| 2 | C2-C3-C4-C5 -179°; C3-C4-C5-C6 -176°; C4-C5-C6-C7 -67°; C10-C11-N12-C13 72°; C18-C19-C20-C21 -122°; C2 on C3 equatorial; C4 on C3 axial; C20 on C19 equatorial; C5 on C6 equatorial; N12 on C11 equatorial | 5.5 |
| 3 | C2-C3-C4-C5 61°; C3-C4-C5-C6 -177°; C4-C5-C6-C7 166°; C10-C11-N12-C13 -74°; C18-C19-C20-C21 -111° | 11.3 |
| 4 | C2-C3-C4-C5 -65°; C3-C4-C5-C6 168°; C4-C5-C6-C7 58°; C10-C11-N12-C13 167°; C18-C19-C20-C21 -127° | 15.3 |
| 5 | C2-C3-C4-C5 -56°; C3-C4-C5-C6 177°; C4-C5-C6-C7 164°; C10-C11-N12-C13 166°; C18-C19-C20-C21 -115° | 15.5 |

### CC[C@H]1CC[C@H](c2ccc(OC)cc2)C1=O

| conformer | shape | relative energy (kJ/mol) |
| --- | --- | --- |
| 1 | C1-C2-C3-C4 66°; C5-C6-C7-C8 -69°; C9-C10-O11-C12 -179° | 0.0 |
| 2 | C1-C2-C3-C4 65°; C5-C6-C7-C8 6°; C9-C10-O11-C12 -179° | 0.4 |
| 3 | C1-C2-C3-C4 65°; C5-C6-C7-C8 4°; C9-C10-O11-C12 1° | 0.5 |
| 4 | C1-C2-C3-C4 66°; C5-C6-C7-C8 -62°; C9-C10-O11-C12 1° | 0.6 |
| 5 | C1-C2-C3-C4 -58°; C5-C6-C7-C8 -173°; C9-C10-O11-C12 1° | 2.1 |

### CC[C@H]1CC[C@@H](c2ccc(OC)cc2)C1=O

| conformer | shape | relative energy (kJ/mol) |
| --- | --- | --- |
| 1 | C1-C2-C3-C4 -60°; C5-C6-C7-C8 180°; C9-C10-O11-C12 -179° | 0.0 |
| 2 | C1-C2-C3-C4 -60°; C5-C6-C7-C8 180°; C9-C10-O11-C12 0° | 0.1 |
| 3 | C1-C2-C3-C4 74°; C5-C6-C7-C8 -109°; C9-C10-O11-C12 0° | 1.9 |
| 4 | C1-C2-C3-C4 67°; C5-C6-C7-C8 110°; C9-C10-O11-C12 0° | 2.1 |
| 5 | C1-C2-C3-C4 74°; C5-C6-C7-C8 76°; C9-C10-O11-C12 0° | 2.4 |

### N#Cc1cnnn1[C@H](CN)CC(=O)O

| conformer | shape | relative energy (kJ/mol) |
| --- | --- | --- |
| 1 | N6-N7-C8-C9 69°; N7-C8-C9-N10 -75°; C8-C9-N10-H19 62°; N7-C8-C11-C12 -65°; C8-C11-C12-O13 -4° | 0.0 |
| 2 | N6-N7-C8-C9 80°; N7-C8-C9-N10 61°; C8-C9-N10-H19 77°; N7-C8-C11-C12 -163°; C8-C11-C12-O13 7° | 1.0 |
| 3 | N6-N7-C8-C9 18°; N7-C8-C9-N10 -71°; C8-C9-N10-H19 83°; N7-C8-C11-C12 35°; C8-C11-C12-O13 -114°; hydrogen bond O14-H···N10 1.77 Å | 7.0 |
| 4 | N6-N7-C8-C9 74°; N7-C8-C9-N10 -72°; C8-C9-N10-H19 52°; N7-C8-C11-C12 177°; C8-C11-C12-O13 -103° | 8.6 |
| 5 | N6-N7-C8-C9 -114°; N7-C8-C9-N10 57°; C8-C9-N10-H19 55°; N7-C8-C11-C12 -53°; C8-C11-C12-O13 102° | 9.6 |